# Calculated enthalpies of isomers (gas phase, 298.15 K)

## C13H17N (±0.6 kcal/mol)

isomer                         ΔH relative to the lowest isomer listed (kcal/mol)
C=CN1CC[C@@H](Cc2ccccc2)C1     0.0
C=C[C@@H]1CCN(Cc2ccccc2)C1     5.7
c1ccc([C@@H]2CCN(C3CC3)C2)cc1  10.8

## C9H13NOS (±0.2 kcal/mol)

isomer                      ΔH relative to the lowest isomer listed (kcal/mol)
CN(C)/C=C\[C@@H](O)c1cccs1  3.1
CN(C)/C=C/[C@@H](O)c1cccs1  0.0

## C8H13NO3 (±0.2 kcal/mol)

isomer                ΔH relative to the lowest isomer listed (kcal/mol)
O=C(CC1CC1)O/N=C\CCO  2.8
O=C(CC1CC1)O/N=C/CCO  0.0

## C18H16N2O4 (±0.3 kcal/mol)

isomer                                  ΔH relative to the lowest isomer listed (kcal/mol)
COC(=O)c1occc1/N=C/c1ccc(CCO)c2cccnc12  0.0
COC(=O)c1occc1/N=C\c1ccc(CCO)c2cccnc12  0.0

## C16H20FN3O2 (±0.3 kcal/mol)

isomer                                              ΔH relative to the lowest isomer listed (kcal/mol)
CO[C@@H]1[C@@H](Cc2cccc(F)c2)CC[C@@H]1OCc1nc[nH]n1  3.5
CO[C@@H]1[C@@H](Cc2cccc(F)c2)CC[C@H]1OCc1nc[nH]n1   2.7
CO[C@@H]1[C@H](Cc2cccc(F)c2)CC[C@@H]1OCc1nc[nH]n1   2.4
CO[C@@H]1[C@H](Cc2cccc(F)c2)CC[C@H]1OCc1nc[nH]n1    0.0

## C5H9NO2 (±0.18 kcal/mol)

isomer          ΔH relative to the lowest isomer listed (kcal/mol)
C/C=N\CC(=O)OC  2.2
C/C=N/CC(=O)OC  0.0

## C7H11BrO (±0.19 kcal/mol)

isomer                      ΔH relative to the lowest isomer listed (kcal/mol)
Br[C@@H]1CO[C@@H](C2CC2)C1  0.0
Br[C@@H]1CO[C@H](C2CC2)C1   0.4

## C7H11ClO (±0.19 kcal/mol)

isomer                      ΔH relative to the lowest isomer listed (kcal/mol)
Cl[C@@H](C[C@H]1CO1)C1CC1   0.0
Cl[C@@H](C[C@@H]1CO1)C1CC1  0.2